# Enthalpies of homolysis of CP(C)(=O)CCl (calculated, gas phase, 298.15 K, from a machine-learned potential, ±1.8 kJ/mol)

{"bond": "C-H", "radicals_formed": "[CH2]P(C)(=O)CCl + hydrogen atom, [H]", "enthalpy_of_homolysis_kj_per_mol": 433}
{"bond": "C-H", "radicals_formed": "CP(C)(=O)[CH]Cl + hydrogen atom, [H]", "enthalpy_of_homolysis_kj_per_mol": 404}
{"bond": "C-P", "radicals_formed": "methyl radical, [CH3] + C[P](=O)CCl", "enthalpy_of_homolysis_kj_per_mol": 368}
{"bond": "C-Cl", "radicals_formed": "[CH2]P(C)(C)=O + chlorine atom, [Cl]", "enthalpy_of_homolysis_kj_per_mol": 347}
{"bond": "C-P", "radicals_formed": "C[P](C)=O + [CH2]Cl", "enthalpy_of_homolysis_kj_per_mol": 343}